# Computed reaction thermochemistry (gas phase, 298.15 K, ±3 kJ/mol)

reaction                                                                                                         ΔH (kJ/mol)  ΔG (kJ/mol)  log10 K
O=[N+]([O-])C1CC(C(O)c2ccoc2)CCO1 -> O=C(c1ccoc1)C1CCOC([N+](=O)[O-])C1 + hydrogen, [H][H]                       48           12           -2.1
CN(C)C=CC(OC(Br)CBr)c1ccc(Cl)cc1 -> C=COC(C=CN(C)C)c1ccc(Cl)cc1 + bromine, BrBr                                  127          78           -13.6
CCC(Cl)COP(=O)(O)O + hydrogen chloride, Cl -> CCCCOP(=O)(O)O + chlorine, ClCl                                    129          127          -22.2
COC(=O)C=C(NO)c1cccnc1 + water, O -> COC(=O)C(O)C(NO)c1cccnc1                                                    -6           42           -7.4
Cc1ccc2ccc([N+](=O)[O-])c(Br)c2c1 + water, O -> Cc1ccc2cccc(Br)c2c1 + nitric acid, O[N+](=O)[O-]                 98           93           -16.2
CC(=O)C1CCC(C(F)(F)F)CC1C(C)(C)CCl + hydrogen chloride, Cl -> CC(=O)C1CCC(C(F)(F)F)CC1C(C)(C)C + chlorine, ClCl  122          116          -20.4
C=CCN + COC(N)C(=O)O -> C=CCNC(=O)C(N)OC + water, O                                                              -41          -36          6.2
NCCCNCF -> NCCC=NCF + hydrogen, [H][H]                                                                           92           58           -10.2
CCc1ncccc1Cl + hydrogen bromide, Br -> CCc1ncccc1Br + hydrogen chloride, Cl                                      -5           -4           0.8
N#Cc1cc(CCCl)c(C(N)=O)o1 + hydrogen chloride, Cl -> CCc1cc(C#N)oc1C(N)=O + chlorine, ClCl                        122          118          -20.6
CCCCC[SiH2]OC(F)(F)F -> FC(F)(F)O[SiH2]CC1CCC1 + hydrogen, [H][H]                                                139          112          -19.6
CC(=O)S(=O)CS(C)=O + water, O -> CC(=O)SCS(C)=O + hydrogen peroxide, OO                                          170          164          -28.7